Conformers (computed, isolated molecules, atoms numbered as in the SMILES, hydrogens last, ±0.4 kJ/mol)

CC(=N)c1ccccc1

{"conformer": "1", "shape": "C1-C2-C4-C5 179°", "energy_above_the_lowest_kj_per_mol": 0.0}
{"conformer": "2", "shape": "C1-C2-C4-C5 -155°", "energy_above_the_lowest_kj_per_mol": 4.2}

OCC[SiH2]CCl

{"conformer": "1", "shape": "H7-O1-C2-C3 56°; O1-C2-C3-Si4 52°; C2-C3-Si4-C5 -64°; C3-Si4-C5-Cl6 -47°", "energy_above_the_lowest_kj_per_mol": 0.0}
{"conformer": "2", "shape": "H7-O1-C2-C3 177°; O1-C2-C3-Si4 49°; C2-C3-Si4-C5 42°; C3-Si4-C5-Cl6 56°", "energy_above_the_lowest_kj_per_mol": 1.5}
{"conformer": "3", "shape": "H7-O1-C2-C3 -67°; O1-C2-C3-Si4 -46°; C2-C3-Si4-C5 -41°; C3-Si4-C5-Cl6 -57°", "energy_above_the_lowest_kj_per_mol": 1.7}
{"conformer": "4", "shape": "H7-O1-C2-C3 -180°; O1-C2-C3-Si4 -54°; C2-C3-Si4-C5 74°; C3-Si4-C5-Cl6 173°", "energy_above_the_lowest_kj_per_mol": 3.3}
{"conformer": "5", "shape": "H7-O1-C2-C3 177°; O1-C2-C3-Si4 177°; C2-C3-Si4-C5 53°; C3-Si4-C5-Cl6 54°", "energy_above_the_lowest_kj_per_mol": 6.4}

NS(=O)(=O)CC1CCC1

{"conformer": "1", "shape": "H10-N1-S2-O3 -2°; N1-S2-C5-C6 -62°; S2-C5-C6-C7 -174°", "energy_above_the_lowest_kj_per_mol": 0.0}
{"conformer": "2", "shape": "H10-N1-S2-O3 4°; N1-S2-C5-C6 179°; S2-C5-C6-C7 72°", "energy_above_the_lowest_kj_per_mol": 0.0}
{"conformer": "3", "shape": "H10-N1-S2-O3 -3°; N1-S2-C5-C6 -63°; S2-C5-C6-C7 -80°", "energy_above_the_lowest_kj_per_mol": 4.1}
{"conformer": "4", "shape": "H10-N1-S2-O3 5°; N1-S2-C5-C6 177°; S2-C5-C6-C7 79°", "energy_above_the_lowest_kj_per_mol": 4.5}
{"conformer": "5", "shape": "H10-N1-S2-O3 -128°; N1-S2-C5-C6 68°; S2-C5-C6-C7 176°", "energy_above_the_lowest_kj_per_mol": 6.4}

C=C/C=C(/O)CCOC

{"conformer": "1", "shape": "C1-C2-C3-C4 -179°; C3-C4-O5-H14 -166°; C3-C4-C6-C7 126°; C4-C6-C7-O8 67°; C6-C7-O8-C9 -175°; hydrogen bond O5-H···O8 1.87 Å", "energy_above_the_lowest_kj_per_mol": 0.0}
{"conformer": "2", "shape": "C1-C2-C3-C4 179°; C3-C4-O5-H14 165°; C3-C4-C6-C7 -130°; C4-C6-C7-O8 -66°; C6-C7-O8-C9 -83°; hydrogen bond O5-H···O8 1.86 Å", "energy_above_the_lowest_kj_per_mol": 6.4}
{"conformer": "3", "shape": "C1-C2-C3-C4 179°; C3-C4-O5-H14 1°; C3-C4-C6-C7 -102°; C4-C6-C7-O8 -179°; C6-C7-O8-C9 180°", "energy_above_the_lowest_kj_per_mol": 9.9}
{"conformer": "4", "shape": "C1-C2-C3-C4 -179°; C3-C4-O5-H14 3°; C3-C4-C6-C7 -101°; C4-C6-C7-O8 71°; C6-C7-O8-C9 -176°", "energy_above_the_lowest_kj_per_mol": 10.1}

CCO[C@H]1CC[C@H](/C=N/c2ccccc2)C[C@@H]2CCCC[C@H]21

{"conformer": "1", "shape": "C1-C2-O3-C4 -180°; C2-O3-C4-C5 73°; C6-C7-C8-N9 116°; C8-N9-C10-C11 -133°; C16 on C17 equatorial; C4 on C22 equatorial", "energy_above_the_lowest_kj_per_mol": 0.0}
{"conformer": "2", "shape": "C1-C2-O3-C4 83°; C2-O3-C4-C5 76°; C6-C7-C8-N9 -8°; C8-N9-C10-C11 133°; C16 on C17 equatorial; C4 on C22 equatorial", "energy_above_the_lowest_kj_per_mol": 4.1}
{"conformer": "3", "shape": "C1-C2-O3-C4 82°; C2-O3-C4-C5 76°; C6-C7-C8-N9 -125°; C8-N9-C10-C11 -134°; C16 on C17 equatorial; C4 on C22 equatorial", "energy_above_the_lowest_kj_per_mol": 5.2}
{"conformer": "4", "shape": "C1-C2-O3-C4 -176°; C2-O3-C4-C5 163°; C6-C7-C8-N9 -7°; C8-N9-C10-C11 -49°; C16 on C17 equatorial; C4 on C22 equatorial", "energy_above_the_lowest_kj_per_mol": 6.3}
{"conformer": "5", "shape": "C1-C2-O3-C4 178°; C2-O3-C4-C5 79°; C6-C7-C8-N9 -121°; C8-N9-C10-C11 -134°; C16 on C17 equatorial; C4 on C22 equatorial", "energy_above_the_lowest_kj_per_mol": 7.6}

CCO[C@H]1CC[C@H](/C=N\c2ccccc2)C[C@@H]2CCCC[C@@H]21

{"conformer": "1", "shape": "C1-C2-O3-C4 -179°; C2-O3-C4-C5 83°; C6-C7-C8-N9 130°; C8-N9-C10-C11 92°; C16 on C17 axial; C4 on C22 equatorial", "energy_above_the_lowest_kj_per_mol": 0.0}
{"conformer": "2", "shape": "C1-C2-O3-C4 178°; C2-O3-C4-C5 83°; C6-C7-C8-N9 128°; C8-N9-C10-C11 -109°; C16 on C17 equatorial; C4 on C22 axial", "energy_above_the_lowest_kj_per_mol": 6.5}
{"conformer": "3", "shape": "C1-C2-O3-C4 179°; C2-O3-C4-C5 84°; C6-C7-C8-N9 151°; C8-N9-C10-C11 -85°; C16 on C17 equatorial; C4 on C22 axial", "energy_above_the_lowest_kj_per_mol": 7.4}
{"conformer": "4", "shape": "C1-C2-O3-C4 -175°; C2-O3-C4-C5 -55°; C6-C7-C8-N9 134°; C8-N9-C10-C11 92°; C16 on C17 axial; C4 on C22 equatorial", "energy_above_the_lowest_kj_per_mol": 9.4}
{"conformer": "5", "shape": "C1-C2-O3-C4 85°; C2-O3-C4-C5 82°; C6-C7-C8-N9 134°; C8-N9-C10-C11 -99°; C16 on C17 equatorial; C4 on C22 axial", "energy_above_the_lowest_kj_per_mol": 11.4}